Computed positions (Å), a relaxed molecule. Atoms in the order of the SMILES, hydrogens last

atom  x (Å)  y (Å)  z (Å)
O1    1.32   1.07   -1.02
C2    -0.01  1.01   -0.84
C3    -0.71  0.19   -0.05
C4    -0.18  -0.89  0.82
F5    1.20   -0.89  0.83
F6    -0.56  -2.12  0.37
H7    1.74   0.39   -0.48
H8    -0.52  1.76   -1.43
H9    -1.79  0.30   -0.05
H10   -0.50  -0.81  1.85

Bonds of each atom but hydrogen, with their lengths:
O1: C2 1.34, H7 0.96
C2: O1 1.34, C3 1.34, H8 1.08
C3: C2 1.34, C4 1.48, H9 1.09
C4: C3 1.48, F5 1.38, F6 1.36, H10 1.08
F5: C4 1.38
F6: C4 1.36

Double bond: C2=C3

C2=C3 Z: O1 and C4 on the same side

SMILES: O/C=C\C(F)F